Heats of reaction, computed (isolated molecules, 298.15 K, ±3 kJ/mol):

reaction,reaction enthalpy (kJ/mol)
NC(=O)CC(Br)CCBr + O → N + O=C(O)CC(Br)CCBr,9.1
NC(=O)CC(Cl)CCC(F)(F)F + O → N + O=C(O)CC(Cl)CCC(F)(F)F,5.9